Reaction thermochemistry, calculated (isolated molecules, 298.15 K, ±0.02 to 0.04 eV)

reaction: type; ΔH (eV); Gibbs energy of reaction (eV)
- O=[N+]([O-])CC(O)CP(=O)(O)O + 3 hydrogen ([H][H]) → NCC(O)CP(=O)(O)O + 2 water (O): reduction of the nitro group with hydrogen; -4.591; -4.448
- O=[N+]([O-])CC(O)CP(=O)(O)O + methane (C) → CC(O)CP(=O)(O)O + nitromethane (C[N+](=O)[O-]): exchange of groups with methane; 0.236; 0.054
- O=[N+]([O-])CC(O)CS + chlorine (ClCl) → O=[N+]([O-])CC(O)(Cl)CS + hydrogen chloride (Cl): chlorination of a saturated carbon; -1.426; -1.382
- O=[N+]([O-])CC(O)CS + methane (C) → CC(O)C[N+](=O)[O-] + methanethiol (CS): exchange of groups with methane; 0.144; 0.044
- O=[N+]([O-])CC(O)C[N+](=O)[O-] + 3 hydrogen ([H][H]) → NCC(O)C[N+](=O)[O-] + 2 water (O): reduction of the nitro group with hydrogen; -4.674; -4.515
- O=[N+]([O-])CC(O)C[N+](=O)[O-] + methane (C) → CC(O)C[N+](=O)[O-] + nitromethane (C[N+](=O)[O-]): exchange of groups with methane; 0.028; -0.086
- O=[N+]([O-])NCC(O)CF + chlorine (ClCl) → O=[N+]([O-])NCC(O)(Cl)CF + hydrogen chloride (Cl): chlorination of a saturated carbon; -1.395; -1.338
- O=[N+]([O-])NCC(O)CF + chlorine (ClCl) → O=[N+]([O-])NC(Cl)C(O)CF + hydrogen chloride (Cl): chlorination of a saturated carbon; -1.162; -1.116
- O=[N+]([O-])OCC(O)CCl + methane (C) → CC(O)CCl + methyl nitrate (CO[N+](=O)[O-]): exchange of groups with methane; 0.109; 0.013
- O=[N+]([O-])OCC(O)CCl + chlorine (ClCl) → O=[N+]([O-])OCC(O)C(Cl)Cl + hydrogen chloride (Cl): chlorination of a saturated carbon; -1.100; -1.070
- O=[N+]([O-])OCC(O)Cc1ccccc1 + chlorine (ClCl) → O=[N+]([O-])OC(Cl)C(O)Cc1ccccc1 + hydrogen chloride (Cl): chlorination of a saturated carbon; -1.305; -1.258
- O=[N+]([O-])OCC(O)Cc1ccccc1 + nitric acid (O[N+](=O)[O-]) → O=[N+]([O-])OCC(O)Cc1cccc([N+](=O)[O-])c1 + water (O): nitration of the aromatic ring with nitric acid; -1.305; -1.247
- OC(CBr)CBr + hydrogen chloride (Cl) → OC(CCl)CBr + hydrogen bromide (Br): exchange of bromine for chlorine; 0.095; 0.089
- OC(CBr)CBr + methane (C) → bromomethane (CBr) + CC(O)CBr: exchange of groups with methane; 0.138; 0.068
- OC(CBr)Cc1ccccc1 + nitric acid (O[N+](=O)[O-]) → O=[N+]([O-])c1ccccc1CC(O)CBr + water (O): nitration of the aromatic ring with nitric acid; -1.210; -1.108
- OC(CBr)Cc1ccccc1 → BrCC=Cc1ccccc1 + water (O): loss of water; 0.439; -0.082
- OC(CC(F)(F)F)CC(F)(F)F + methane (C) → CCC(F)(F)F + OCCC(F)(F)F: exchange of groups with methane; 0.146; 0.020
- OC(CC(F)(F)F)CC(F)(F)F → FC(F)(F)C=CCC(F)(F)F + water (O): loss of water; 0.543; 0.020
- OC(CC1CC1)CC(F)(F)F + hydrogen ([H][H]) → CCCCC(O)CC(F)(F)F: opening of the three-membered ring with hydrogen; -1.548; -1.211
- OC(CC1CC1)CC(F)(F)F + hydrogen ([H][H]) → CC(C)CC(O)CC(F)(F)F: opening of the three-membered ring with hydrogen; -1.589; -1.230
- OC(CCc1ccccc1)CC1CC1 → O=C(CCc1ccccc1)CC1CC1 + hydrogen ([H][H]): loss of hydrogen from the alcohol; 0.574; 0.205
- OC(CCc1ccccc1)CC1CC1 + chlorine (ClCl) → OC(CCc1ccccc1)C(Cl)C1CC1 + hydrogen chloride (Cl): chlorination of a saturated carbon; -1.433; -1.382
- OC(CCc1ccccc1)CCc1ccccc1 + chlorine (ClCl) → OC(CCc1ccccc1)C(Cl)Cc1ccccc1 + hydrogen chloride (Cl): chlorination of a saturated carbon; -1.429; -1.380
- OC(CCc1ccccc1)CCc1ccccc1 + chlorine (ClCl) → OC(Cl)(CCc1ccccc1)CCc1ccccc1 + hydrogen chloride (Cl): chlorination of a saturated carbon; -1.499; -1.456